Geometry and vibrations of C[S@](=O)[C@H]1CCN=N1, C4H8N2OS (calculated, gas phase, Å, at the energy minimum)

16
C[S@](=O)[C@H]1CCN=N1 C4H8N2OS
N -0.940 1.138 -1.550
H -1.696 -0.517 1.177
H 3.258 0.411 1.034
C -1.536 -0.485 0.102
H -2.018 1.660 0.145
H -2.946 0.766 -1.058
S 0.921 0.203 1.128
H 2.689 -1.009 0.115
H -2.033 -1.344 -0.344
C -0.060 -0.490 -0.257
O 0.865 -0.812 2.204
C -1.988 0.818 -0.547
C 2.517 0.045 0.329
N 0.073 0.435 -1.409
H 0.375 -1.460 -0.488
H 2.519 0.640 -0.582

Vibrational wavenumbers, cm⁻¹: 66, 89, 173, 210, 245, 278, 354, 375, 462, 653, 706, 765, 832, 867, 902, 920, 955, 964, 976, 1045, 1068, 1113, 1144, 1216, 1238, 1278, 1323, 1328, 1335, 1456, 1471, 1481, 1508, 1583, 3046, 3071, 3082, 3106, 3131, 3142, 3153, 3164
Zero-point energy: 79.0 kcal/mol
Entropy at 298.15 K (vibrations below 60 cm^-1 counted as 60): 377.0 J/(mol K)
Rotational constants (GHz): 3.441, 1.376, 1.111